Computed acidities (isolated molecules, 298.15 K, ±0.5 kcal/mol):

CC(=O)Nc1ccc2cccnc2c1

{"ion_formed": "CC(=O)[N-]c1ccc2cccnc2c1", "atom": "N", "deprotonation_enthalpy_kcal_per_mol": 344.0}
{"ion_formed": "[CH2-]C(=O)Nc1ccc2cccnc2c1", "atom": "C", "deprotonation_enthalpy_kcal_per_mol": 361.9}

CSC(O)C(=O)OCC=O

{"ion_formed": "CSC(O)C(=O)O[CH-]C=O", "atom": "C", "deprotonation_enthalpy_kcal_per_mol": 348.8}
{"ion_formed": "CS[C-](O)C(=O)OCC=O", "atom": "C", "deprotonation_enthalpy_kcal_per_mol": 352.4}